Acidities of NN=COc1ccccc1 (computed, isolated molecules, 298.15 K, ±2 kJ/mol)

{"ion_formed": "[NH-]N=COc1ccccc1", "atom": "N", "deprotonation_enthalpy_kj_per_mol": 1542}